Electron affinities of radicals (computed, isolated molecules, 298.15 K, ±0.5 kcal/mol)

radical,anion,electron affinity (kcal/mol)
C[N]C1CCCSC1,C[N-]C1CCCSC1,23.6